Computed electron affinities of radicals (gas phase, 298.15 K, from a machine-learned potential, ±0.019 eV)

radical	anion	electron affinity (eV)
CC#CCC([NH])=N	CC#CCC(=N)[NH-]	2.082
CC(=O)[CH]C(=N)N	CC(=O)[CH-]C(=N)N	2.409
[CH2]C(=O)CC(=N)N	[CH2-]C(=O)CC(=N)N	2.439
CC(=O)CC([NH])=N	CC(=O)CC(=N)[NH-]	2.480